Bond lengths and angles of C=CCC(O)(O)Cc1ccc(OC)cc1 (computed, isolated molecules, atoms numbered as in the SMILES, hydrogens last)

bond: length (Å)
C1=C2: 1.334
C2-C3: 1.496
C3-C4: 1.529
C4-O5: 1.408
C4-O6: 1.407
C4-C7: 1.529
C7-C8: 1.503
C8:C9: 1.389
C9:C10: 1.397
C10:C11: 1.390
C11-O12: 1.360
O12-C13: 1.413
C11:C14: 1.397
C14:C15: 1.382
C15:C8: 1.401
C1-H16: 1.081
C1-H17: 1.083
C2-H18: 1.083
C3-H19: 1.090
C3-H20: 1.090
O5-H21: 0.963
O6-H22: 0.964
C7-H23: 1.090
C7-H24: 1.090
C9-H25: 1.083
C10-H26: 1.079
C13-H27: 1.085
C13-H28: 1.091
C13-H29: 1.091
C14-H30: 1.080
C15-H31: 1.081

angle: value (degrees)
C1-C2-C3: 123.7
C2-C3-C4: 111.5
C3-C4-O5: 106.0
C3-C4-O6: 110.9
C3-C4-C7: 111.4
O5-C4-O6: 110.7
O5-C4-C7: 111.4
O6-C4-C7: 106.4
C4-C7-C8: 112.9
C7-C8-C9: 120.7
C7-C8-C15: 121.3
C9-C8-C15: 117.9
C8-C9-C10: 121.8
C9-C10-C11: 119.2